# Computed reaction energies (isolated molecules, 298.15 K, ±0.7 kcal/mol)

| reaction | type | reaction enthalpy (kcal/mol) | ΔG (kcal/mol) | log10 K |
| --- | --- | --- | --- | --- |
| CC(C)(C)c1csc(S)n1 + O[N+](=O)[O-] -> CC(C)(C)c1nc(S)sc1[N+](=O)[O-] + O | nitration of the aromatic ring with nitric acid | -20.2 | -18.2 | 13.3 |
| CC(C)(C)c1csc(S)n1 + ClCl -> CC(C)(C)c1nc(S)sc1Cl + Cl | chlorination of the aromatic ring | -21.9 | -21.3 | 15.6 |
| CC(C)(C)c1csc(S)n1 + ClCl -> CC(C)(CCl)c1csc(S)n1 + Cl | chlorination of a saturated carbon | -28.9 | -28.2 | 20.7 |
| CC(C)(C)c1csc(S)n1 + C -> CC + CC(C)c1csc(S)n1 | exchange of groups with methane | 5.2 | 3.6 | -2.7 |
| CC(C)(C)c1nc(-c2ccccc2)cs1 + C -> CC(C)C + Cc1nc(-c2ccccc2)cs1 | exchange of groups with methane | 5.3 | 2.4 | -1.8 |
| CC(C)(C)c1nc(-c2ccccc2)cs1 + ClCl -> CC(C)(CCl)c1nc(-c2ccccc2)cs1 + Cl | chlorination of a saturated carbon | -28.6 | -27.8 | 20.4 |
| CC(C)(C)c1nc(-c2ccccc2)cs1 + O[N+](=O)[O-] -> CC(C)(C)c1nc(-c2ccc([N+](=O)[O-])cc2)cs1 + O | nitration of the aromatic ring with nitric acid | -31.1 | -29.6 | 21.7 |
| CC(C)(C)c1nc(-c2ccccc2)cs1 + ClCl -> CC(C)(C)c1nc(-c2ccccc2)c(Cl)s1 + Cl | chlorination of the aromatic ring | -23.4 | -22.9 | 16.8 |
| CC(C)(C)c1nc(Br)cs1 + Cl -> CC(C)(C)c1nc(Cl)cs1 + Br | exchange of bromine for chlorine | 1.0 | 1.0 | -0.7 |
| CC(C)(C)c1nc(Br)cs1 + ClCl -> CC(C)(C)c1nc(Br)c(Cl)s1 + Cl | chlorination of the aromatic ring | -24.1 | -23.7 | 17.3 |
| CC(C)(C)c1nc(Br)cs1 + C -> CC + CC(C)c1nc(Br)cs1 | exchange of groups with methane | 4.7 | 3.1 | -2.3 |
| CC(C)(C)c1nc(Br)cs1 + ClCl -> CC(C)(CCl)c1nc(Br)cs1 + Cl | chlorination of a saturated carbon | -29.0 | -28.3 | 20.8 |